Computed tautomers (gas phase, 298.15 K, ±1.7 kJ/mol)

| tautomer A | tautomer B | ΔH (A to B) (kJ/mol) | ΔG (A to B) (kJ/mol) | B at equilibrium (%) |
| --- | --- | --- | --- | --- |
| OC1=CC(O)CCN1O | O=C1CC(O)CCN1O | -90 | -89 | >99 |
| OC1=CC(S)CCN1F | O=C1CC(S)CCN1F | -56 | -57 | >99 |
| OC1=CC(S)CCN1O | O=C1CC(S)CCN1O | -89 | -90 | >99 |
| OC1=CCCCN1Br | O=C1CCCCN1Br | -83 | -84 | >99 |
| OC1=CCCCN1Cl | O=C1CCCCN1Cl | -74 | -75 | >99 |
| OC1=CCCCN1F | O=C1CCCCN1F | -60 | -60 | >99 |
| OC1=CCCCN1O | O=C1CCCCN1O | -95 | -96 | >99 |
| O=CN1CCCC=C1O | O=CN1CCCCC1=O | -66 | -68 | >99 |
| C#CC1C=C(O)N(F)C1 | C#CC1CC(=O)N(F)C1 | -70 | -69 | >99 |
| C#CC1C=C(O)N(O)C1 | C#CC1CC(=O)N(O)C1 | -92 | -92 | >99 |
| C#CC1CN=C(O)C1 | C#CC1CNC(=O)C1 | -46 | -47 | >99 |
| C#CC1C=C(O)NC1 | C#CC1CNC(=O)C1 | -111 | -111 | >99 |
| C#CN1CC(F)C=C1O | C#CN1CC(F)CC1=O | -86 | -86 | >99 |